Deprotonation enthalpies of C#CC1CCCOC1C=C (computed, isolated molecules, 298.15 K, from a machine-learned potential, ±0.5 kcal/mol):

ion formed: atom, deprotonation enthalpy (kcal/mol)
- [C-]#CC1CCCOC1C=C: C, 374.7